Electron affinities of radicals, computed (isolated molecules, 298.15 K, machine-learned potential, ±0.5 kcal/mol)

radical: anion | electron affinity (kcal/mol)
- COC[N]C(=O)C(N)Cl: COC[N-]C(=O)C(N)Cl | 76.6
- COCNC(=O)[C](N)Cl: COCNC(=O)[C-](N)Cl | 31.7
- [CH2]S(=O)C1CCCCC1: [CH2-]S(=O)C1CCCCC1 | 39.5
- CS(=O)[C]1CCCCC1: CS(=O)[C-]1CCCCC1 | 31.6
- O=C[CH]CC(=O)c1ccncc1: O=C[CH-]CC(=O)c1ccncc1 | 60.3
- O=CC[CH]C(=O)c1ccncc1: O=CC[CH-]C(=O)c1ccncc1 | 62.0
- CC#C[SiH2][CH]C=O: CC#C[SiH2][CH-]C=O | 56.4
- COC(=O)[C]1CCCC1C(C)=O: COC(=O)[C-]1CCCC1C(C)=O | 41.8
- COC(=O)C1CCC[C]1C(C)=O: COC(=O)C1CCC[C-]1C(C)=O | 39.7
- [CH2]C(=O)C1CCCC1C(=O)OC: [CH2-]C(=O)C1CCCC1C(=O)OC | 48.8
- C=Cn1cc(C[NH])nn1: C=Cn1cc(C[NH-])nn1 | 28.8
- COC(=O)c1cnccc1C[NH]: COC(=O)c1cnccc1C[NH-] | 30.8